# Bonds broken and formed, calculated (isolated molecules, 298.15 K, bond dissociation enthalpies in kJ/mol, from a machine-learned potential, ±3 kJ/mol)

CS(=O)(=O)c1ccc2ccc(Cl)nc2c1 + chloromethane (CCl) -> methane (C) + O=S(=O)(CCl)c1ccc2ccc(Cl)nc2c1; broken H-C in CS(=O)(=O)c1ccc2ccc(Cl)nc2c1 436.5, C-Cl in chloromethane (CCl) 349.7; formed H-C in methane (C) 438.0, C-Cl in O=S(=O)(CCl)c1ccc2ccc(Cl)nc2c1 343.2; ΔH 786.2 - 781.2 = 5.0 kJ/mol